**Bonds broken and formed (calculated, isolated molecules, 298.15 K, bond dissociation enthalpies in kcal/mol, ±0.5 kcal/mol)**

C=CCCC(C=C)C=C + hydrogen fluoride (F) -> C=CCCF + C=CCC=C; broken C-C in C=CCCC(C=C)C=C 64.7, F-H in hydrogen fluoride (F) 136.3; formed C-F in C=CCCF 113.1, C-H in C=CCC=C 75.4; ΔH 201.0 - 188.5 = 12.5 kcal/mol

C#CCNc1cccc([N+](=O)[O-])c1 + water (O) -> C#CCNc1cccc(O)c1 + O=[NH+][O-]; broken C-N in C#CCNc1cccc([N+](=O)[O-])c1 74.1, O-H in water (O) 118.6; formed C-O in C#CCNc1cccc(O)c1 111.6, N-H in O=[NH+][O-] 70.4; ΔH 192.7 - 182.0 = 10.7 kcal/mol

CC(C)CC(=O)CO + ammonia (N) -> CC(C)CC(=O)C(N)O + hydrogen ([H][H]); broken C-H in CC(C)CC(=O)CO 80.8, N-H in ammonia (N) 107.2; formed C-N in CC(C)CC(=O)C(N)O 73.0, H-H in hydrogen ([H][H]) 104.1; ΔH 188.0 - 177.1 = 10.9 kcal/mol